## Enthalpies of homolysis, calculated (isolated molecules, 298.15 K, from a machine-learned potential, ±2 kJ/mol)

### C#CC=N

bond: radicals formed | enthalpy of homolysis (kJ/mol)
C-C: [C]#C + [CH]=N | 512.2
C-H: [C]#CC=N + [H] | 556.5
C-H: C#C[C]=N + [H] | 389.7
N-H: C#CC=[N] + [H] | 386.2

### ClCCCCCBr

C-Cl: [Cl] + [CH2]CCCCBr | 355.5
C-C: [CH2]Cl + [CH2]CCCBr | 369.7
C-C: [CH2]CCl + [CH2]CCBr | 373.0
C-C: [CH2]CCCl + [CH2]CBr | 365.5
C-C: [CH2]CCCCl + [CH2]Br | 374.7
C-Br: [CH2]CCCCCl + [Br] | 298.1
C-H: Cl[CH]CCCCBr + [H] | 406.6
C-H: ClC[CH]CCCBr + [H] | 407.8
C-H: ClCC[CH]CCBr + [H] | 416.5
C-H: ClCCC[CH]CBr + [H] | 400.5
C-H: ClCCCC[CH]Br + [H] | 411.3

### O=CC1CC(CO)CO1

C-C: [CH]=O + OCC1C[CH]OC1 | 327.3
C-C: O=CC1C[CH]CO1 + [CH2]O | 359.9
C-O: [CH2]C1COC(C=O)C1 + [OH] | 396.4
C-H: O=[C]C1CC(CO)CO1 + [H] | 378.4
C-H: O=C[C]1CC(CO)CO1 + [H] | 328.8
C-H: O=CC1[CH]C(CO)CO1 + [H] | 416.2
C-H: O=CC1C[C](CO)CO1 + [H] | 413.2
C-H: O=CC1CC([CH]O)CO1 + [H] | 396.5
O-H: [O]CC1COC(C=O)C1 + [H] | 443.2
C-H: O=CC1CC(CO)[CH]O1 + [H] | 398.5

### C#CCC=CC(=C)C=C

C-C: [C]#C + [CH2]C=CC(=C)C=C | 442.2
C-C: C#C[CH2] + [CH]=CC(=C)C=C | 379.1
C-C: [CH]=CCC#C + C=[C]C=C | 438.6
C-C: C#CCC=C[C]=C + [CH]=C | 433.2
C-H: [C]#CCC=CC(=C)C=C + [H] | 558.1
C-H: C#C[CH]C=CC(=C)C=C + [H] | 315.6
C-H: C#CC[C]=CC(=C)C=C + [H] | 460.0
C-H: C#CCC=[C]C(=C)C=C + [H] | 428.3
C-H: [CH]=C(C=C)C=CCC#C + [H] | 472.9
C-H: C#CCC=CC(=C)[C]=C + [H] | 422.7
C-H: [CH]=CC(=C)C=CCC#C + [H] | 468.5

### CN(C)N1CCC(F)C1

C-N: [CH3] + C[N]N1CCC(F)C1 | 260.5
N-N: C[N]C + FC1CC[N]C1 | 226.7
C-F: CN(C)N1C[CH]CC1 + [F] | 473.1
C-H: [CH2]N(C)N1CCC(F)C1 + [H] | 389.1
C-H: CN(C)N1[CH]CC(F)C1 + [H] | 382.9
C-H: CN(C)N1C[CH]C(F)C1 + [H] | 415.7
C-H: CN(C)N1CC[C](F)C1 + [H] | 416.7
C-H: CN(C)N1[CH]C(F)CC1 + [H] | 376.6

### CC(Cl)[Si](C)(C)C

C-C: [CH3] + C[Si](C)(C)[CH]Cl | 351.5
C-Cl: C[CH][Si](C)(C)C + [Cl] | 343.5
C-Si: C[CH]Cl + C[Si](C)C | 362.9
C-Si: CC(Cl)[Si](C)C + [CH3] | 386.9
C-H: [CH2]C(Cl)[Si](C)(C)C + [H] | 417.0
C-H: C[C](Cl)[Si](C)(C)C + [H] | 384.7
C-H: [CH2][Si](C)(C)C(C)Cl + [H] | 424.3

### OB(O)c1cccs1

B-O: [OH] + O[B]c1cccs1 | 616.6
C-B: O[B]O + [c]1cccs1 | 527.0
O-H: [O]B(O)c1cccs1 + [H] | 485.5
C-H: OB(O)c1[c]ccs1 + [H] | 475.4
C-H: OB(O)c1c[c]cs1 + [H] | 483.1
C-H: OB(O)c1cc[c]s1 + [H] | 490.7

### CN=C(CC(N)=O)OC

C-N: [CH3] + COC(=[N])CC(N)=O | 334.7
C-C: CN=[C]OC + [CH2]C(N)=O | 379.1
C-C: [CH2]C(=NC)OC + N[C]=O | 338.0
C-N: CN=C(C[C]=O)OC + [NH2] | 420.6
C-O: CN=[C]CC(N)=O + C[O] | 395.3
C-O: CN=C([O])CC(N)=O + [CH3] | 304.2
C-H: [CH2]N=C(CC(N)=O)OC + [H] | 374.8
C-H: CN=C([CH]C(N)=O)OC + [H] | 377.8
N-H: CN=C(CC([NH])=O)OC + [H] | 476.4
C-H: [CH2]OC(CC(N)=O)=NC + [H] | 415.0